**Conformers (calculated, gas phase, atoms numbered as in the SMILES, hydrogens last, from a machine-learned potential, ±0.1 kcal/mol)**

**C#CC[C@@H]1C=CCC[C@H]1C1CC1**

| conformer | shape | ΔE (kcal/mol) |
| --- | --- | --- |
| 1 | C2-C3-C4-C5 65°; C8-C9-C10-C11 -148° | 0.00 |
| 2 | C2-C3-C4-C5 -61°; C8-C9-C10-C11 -74° | 0.46 |
| 3 | C2-C3-C4-C5 -171°; C8-C9-C10-C11 -80° | 0.46 |
| 4 | C2-C3-C4-C5 -59°; C8-C9-C10-C11 -81° | 1.22 |
| 5 | C2-C3-C4-C5 64°; C8-C9-C10-C11 -80° | 2.32 |

**C#CC[C@@H]1C=CCC[C@H]1CC(=O)O**

| conformer | shape | ΔE (kcal/mol) |
| --- | --- | --- |
| 1 | C2-C3-C4-C5 -172°; C8-C9-C10-C11 -53°; C9-C10-C11-O12 107°; C10-C11-O13-H27 178° | 0.00 |
| 2 | C2-C3-C4-C5 -171°; C8-C9-C10-C11 -65°; C9-C10-C11-O12 -16°; C10-C11-O13-H27 177° | 0.16 |
| 3 | C2-C3-C4-C5 68°; C8-C9-C10-C11 67°; C9-C10-C11-O12 84°; C10-C11-O13-H27 178° | 0.32 |
| 4 | C2-C3-C4-C5 -171°; C8-C9-C10-C11 -168°; C9-C10-C11-O12 -102°; C10-C11-O13-H27 -177° | 0.50 |
| 5 | C2-C3-C4-C5 66°; C8-C9-C10-C11 -56°; C9-C10-C11-O12 120°; C10-C11-O13-H27 180° | 0.62 |

**C#CC[C@@H]1C=CCC[C@@H]1CCl**

| conformer | shape | ΔE (kcal/mol) |
| --- | --- | --- |
| 1 | C2-C3-C4-C5 179°; C8-C9-C10-Cl11 56° | 0.00 |
| 2 | C2-C3-C4-C5 -56°; C8-C9-C10-Cl11 179° | 0.33 |
| 3 | C2-C3-C4-C5 65°; C8-C9-C10-Cl11 175° | 0.39 |
| 4 | C2-C3-C4-C5 -66°; C8-C9-C10-Cl11 58° | 0.68 |
| 5 | C2-C3-C4-C5 -156°; C8-C9-C10-Cl11 66° | 1.01 |